Conformers (calculated, isolated molecules, atoms numbered as in the SMILES, hydrogens last, ±0.4 kJ/mol)

C#C[C@H]1CC[C@@H]1N[C@H](c1cc(F)co1)[N+](=O)[O-]

| conformer | shape | relative energy (kJ/mol) |
| --- | --- | --- |
| 1 | C5-C6-N7-C8 176°; C6-N7-C8-C9 -171°; N7-C8-C9-C10 140°; N7-C8-N15-O16 31° | 0.0 |
| 2 | C5-C6-N7-C8 178°; C6-N7-C8-C9 -169°; N7-C8-C9-C10 16°; N7-C8-N15-O16 35° | 1.2 |
| 3 | C5-C6-N7-C8 64°; C6-N7-C8-C9 180°; N7-C8-C9-C10 145°; N7-C8-N15-O16 37° | 3.0 |
| 4 | C5-C6-N7-C8 64°; C6-N7-C8-C9 -178°; N7-C8-C9-C10 12°; N7-C8-N15-O16 47° | 3.8 |
| 5 | C5-C6-N7-C8 176°; C6-N7-C8-C9 -169°; N7-C8-C9-C10 -148°; N7-C8-N15-O16 28° | 5.5 |

C#C[C@H]1CC[C@@H]1N[C@@H](c1cc(F)co1)[N+](=O)[O-]

| conformer | shape | relative energy (kJ/mol) |
| --- | --- | --- |
| 1 | C5-C6-N7-C8 -176°; C6-N7-C8-C9 177°; N7-C8-C9-C10 -142°; N7-C8-N15-O16 -28° | 0.0 |
| 2 | C5-C6-N7-C8 80°; C6-N7-C8-C9 175°; N7-C8-C9-C10 -14°; N7-C8-N15-O16 -50° | 2.4 |
| 3 | C5-C6-N7-C8 85°; C6-N7-C8-C9 176°; N7-C8-C9-C10 -142°; N7-C8-N15-O16 -38° | 2.7 |
| 4 | C5-C6-N7-C8 -177°; C6-N7-C8-C9 177°; N7-C8-C9-C10 -141°; N7-C8-N15-O16 150° | 9.1 |
| 5 | C5-C6-N7-C8 172°; C6-N7-C8-C9 70°; N7-C8-C9-C10 -150°; N7-C8-N15-O16 139° | 11.2 |

NC[C@H](S)CO

| conformer | shape | relative energy (kJ/mol) |
| --- | --- | --- |
| 1 | H7-N1-C2-C3 -175°; N1-C2-C3-S4 55°; C2-C3-S4-H12 -30°; C2-C3-C5-O6 66°; C3-C5-O6-H15 58° | 0.0 |
| 2 | H7-N1-C2-C3 82°; N1-C2-C3-S4 62°; C2-C3-S4-H12 -47°; C2-C3-C5-O6 -177°; C3-C5-O6-H15 -54° | 2.4 |
| 3 | H7-N1-C2-C3 -62°; N1-C2-C3-S4 -59°; C2-C3-S4-H12 -61°; C2-C3-C5-O6 -176°; C3-C5-O6-H15 -52° | 2.8 |
| 4 | H7-N1-C2-C3 -179°; N1-C2-C3-S4 -64°; C2-C3-S4-H12 -62°; C2-C3-C5-O6 -177°; C3-C5-O6-H15 -51° | 2.8 |
| 5 | H7-N1-C2-C3 -158°; N1-C2-C3-S4 67°; C2-C3-S4-H12 -47°; C2-C3-C5-O6 -52°; C3-C5-O6-H15 -172° | 5.3 |

CC(=O)NCOC(=O)Cc1ccccc1

| conformer | shape | relative energy (kJ/mol) |
| --- | --- | --- |
| 1 | C1-C2-N4-C5 165°; C2-N4-C5-O6 -74°; N4-C5-O6-C7 -64°; C5-O6-C7-O8 -12°; O6-C7-C9-C10 -85° | 0.0 |
| 2 | C1-C2-N4-C5 -174°; C2-N4-C5-O6 90°; N4-C5-O6-C7 70°; C5-O6-C7-O8 -4°; O6-C7-C9-C10 -77° | 5.5 |
| 3 | C1-C2-N4-C5 -176°; C2-N4-C5-O6 92°; N4-C5-O6-C7 68°; C5-O6-C7-O8 -1°; O6-C7-C9-C10 -180° | 8.1 |
| 4 | C1-C2-N4-C5 -15°; C2-N4-C5-O6 -65°; N4-C5-O6-C7 -63°; C5-O6-C7-O8 -12°; O6-C7-C9-C10 -62° | 9.6 |
| 5 | C1-C2-N4-C5 -17°; C2-N4-C5-O6 -71°; N4-C5-O6-C7 155°; C5-O6-C7-O8 10°; O6-C7-C9-C10 72° | 15.9 |